**Computed reaction enthalpies from bond strengths (gas phase, 298.15 K, bond dissociation enthalpies in kJ/mol, ±2 kJ/mol)**

O=Cc1cc(C(F)(F)F)ccn1 + hydrogen fluoride (F) → O=CF + FC(F)(F)c1ccncc1; broken C-C in O=Cc1cc(C(F)(F)F)ccn1 392.1, F-H in hydrogen fluoride (F) 570.3; formed C-F in O=CF 504.0, C-H in FC(F)(F)c1ccncc1 452.1; ΔH 962.4 - 956.1 = 6.3 kJ/mol

CCNC(=O)NCOC + water (O) → methyl hydroperoxide (COO) + CCNC(=O)NC; broken O-C in CCNC(=O)NCOC 351.4, O-H in water (O) 496.4; formed O-O in methyl hydroperoxide (COO) 184.3, C-H in CCNC(=O)NC 391.2; ΔH 847.8 - 575.5 = 272.3 kJ/mol

CC(O)(C#N)CC(=O)O + hydrogen chloride (Cl) → CC(O)(C#N)CCl + formic acid (O=CO); broken C-C in CC(O)(C#N)CC(=O)O 399.9, Cl-H in hydrogen chloride (Cl) 431.1; formed C-Cl in CC(O)(C#N)CCl 357.8, C-H in formic acid (O=CO) 411.6; ΔH 831.0 - 769.4 = 61.6 kJ/mol